## Geometry (computed, isolated molecules, Å, at the energy minimum)

40
C14H21F3N2
H 3.2881 0.3792 1.5387
H 0.4532 -1.6627 -1.1160
H -0.6853 -3.4624 0.0410
H -2.2612 -0.2329 1.5533
F 1.1397 0.8935 2.5355
C -2.4730 1.3808 -1.2163
H 1.1647 0.3366 -2.2389
C -1.0297 0.9098 -1.2943
C -1.9766 -1.7491 0.0430
C -0.7330 0.5031 0.1597
H 2.7371 2.4290 -0.4611
H -0.7569 1.4213 0.7552
F 1.6375 -1.1978 2.4117
H 1.4338 -2.2209 0.2206
C 0.7512 -0.2774 2.0115
C 1.8802 0.4891 -0.1496
H -2.0392 -1.7667 -1.0477
C -4.2070 0.7435 0.3407
C 2.0491 0.1458 -1.6394
H -2.9917 1.3354 -2.1717
H -0.9587 0.0497 -1.9595
C 0.5150 -1.6922 -0.0286
H 2.3398 -0.8937 -1.7798
C 1.8272 2.0200 -0.0209
H -0.3865 1.6915 -1.6814
C 0.6039 -0.2351 0.4700
C 3.1924 0.0338 0.5129
H 3.3051 -1.0487 0.5004
H 1.7875 2.3477 1.0126
C -2.0201 -0.2926 0.4974
H -0.6737 -2.5915 1.5550
N -5.2232 0.9935 0.8500
H -2.5290 2.4034 -0.8343
H 2.8550 0.7622 -2.0378
C -0.7030 -2.4621 0.4748
F -0.3920 -0.5811 2.6486
H 4.0195 0.4580 -0.0568
H 0.9880 2.4639 -0.5501
N -3.0615 0.4351 -0.2611
H -2.8669 -2.2587 0.4129
SMILES: CC(C)(C)[C@]1(C(F)(F)F)CCC[C@H]2[C@@H]1CCN2C#N

20
C7H7F3O3
C 1.4513 0.0783 -1.3177
H 3.5047 0.4318 -1.5476
F -3.6756 0.7697 2.4398
H -0.2043 -1.0228 -0.5378
O 0.5844 0.2528 0.8827
H 2.8348 0.5720 0.1814
C 2.6696 0.3787 -0.8671
H -0.0560 0.4189 2.7749
O 2.2661 -0.1230 -3.5374
C 1.1811 -0.1962 -2.7469
C 0.2275 -0.0216 -0.4604
F -2.1438 0.1818 3.8373
C -2.6832 -0.1092 2.6478
C -0.4124 0.1978 1.7804
F -3.2661 -1.3125 2.7632
H -2.0930 -0.3125 0.5661
H 1.9572 -0.3225 -4.4299
C -1.6947 -0.0863 1.5418
H -0.5296 0.6892 -0.8011
O 0.0821 -0.4645 -3.1693
SMILES: C=C(CO/C=C/C(F)(F)F)C(=O)O

20
C9H8N2O
C -0.0596 1.5638 -1.0047
H 1.5927 3.7678 -2.5532
H -2.1161 -1.8375 1.3348
C -1.2083 -0.2360 0.2446
H 2.1486 -1.9758 0.9828
C -1.0389 2.3992 -1.4380
O 1.1325 2.0800 -1.4443
N -0.4733 3.4480 -2.1541
H -0.7519 -3.4193 2.5448
N 0.0371 -3.2683 1.9396
C 1.1808 -0.3120 0.0459
C -1.1885 -1.4102 0.9767
H 2.1073 0.1122 -0.3130
H -2.1008 2.3265 -1.2920
H -2.1562 0.2448 0.0440
C 0.7898 3.2005 -2.1189
H 0.9051 -3.4741 2.4043
C 0.0206 -2.0542 1.2557
C -0.0250 0.3327 -0.2345
C 1.2041 -1.4881 0.7795
SMILES: Nc1ccc(-c2cnco2)cc1

24
C7H13NO3
C -2.2855 1.8116 -2.1205
H -1.2535 -3.6308 2.6993
N 0.0074 1.0268 -2.1324
C 1.0240 0.8406 0.5940
C -0.8335 2.0618 -1.8065
H 0.3358 0.6816 2.5366
O 1.5664 0.2531 -0.5181
H 1.9858 0.5042 -2.4535
H 0.4461 -3.5006 3.2034
O -0.4318 3.0927 -1.3037
H -2.4102 1.3531 -3.0999
H -2.8206 2.7538 -2.0821
H 1.6269 -1.5781 2.5727
H 1.2073 -1.7685 0.8628
H 0.8785 1.9124 0.5279
C 0.7204 0.1404 1.6842
C -0.2704 -3.2726 2.4077
C 1.3741 0.9996 -1.7068
H 0.0462 -3.7916 1.4971
C 0.8751 -1.3343 1.8105
H -2.6997 1.1375 -1.3708
H 1.6917 2.0317 -1.5710
O -0.3725 -1.8853 2.1961
H -0.4082 0.1607 -2.4268
SMILES: COC/C=C\OCNC(C)=O

39
C12H19BrF3NO3
Br -2.5797 -1.9577 0.5955
H 1.8835 1.3080 -1.4761
F -1.3870 0.6684 -2.9197
C 0.5470 2.2967 -0.0496
H -1.9382 1.9213 -0.9568
H 0.4421 1.9824 -2.2045
H 2.4580 0.1070 0.4260
C 0.0132 -1.6642 1.5462
C 3.1008 -1.9141 0.4238
H 1.4553 2.7072 0.3866
C -3.0468 1.5926 0.8253
H -3.9829 1.9467 0.3951
C 0.8182 1.4723 -1.3208
C 1.1376 -1.0030 -0.8542
C -0.5929 -0.2814 -2.4138
N -0.0967 1.4023 0.9160
H 3.6958 -1.8332 -0.4856
F -1.3334 -1.3850 -2.2832
C -0.8557 0.4012 0.1229
H 2.3208 -3.4084 1.3712
H -1.5377 -0.2538 2.0007
H 0.6091 0.9130 1.4524
O 2.6055 -3.2391 0.4714
H -1.5538 2.4334 1.6717
H -3.3064 0.7856 1.5179
F 0.3197 -0.5362 -3.3695
H 0.0806 -2.5294 0.8919
H 0.6645 -1.9822 -0.8936
H -0.2034 -2.0255 2.5500
H -2.7578 0.3754 -0.9074
H -0.1205 3.1293 -0.2650
C 1.9846 -0.8808 0.4011
H 3.7489 -1.7099 1.2786
O 1.2542 -0.9866 1.6320
O -2.4755 2.6877 1.5143
C -2.1726 1.0741 -0.3125
C -1.1401 -0.7463 1.1172
H 1.8397 -0.9810 -1.6877
C 0.1022 0.1133 -1.1076
SMILES: OCC[C@]12NCC[C@@]1(C(F)(F)F)C[C@H](CO)OC[C@@H]2Br